Calculated conformers (gas phase, atoms numbered as in the SMILES, hydrogens last, from a machine-learned potential, ±0.4 kJ/mol)

O[C@H](c1ccc2nnccc2c1)C1(Br)CC1

conformer	shape	ΔE (kJ/mol)
1	H17-O1-C2-C3 175°; O1-C2-C3-C4 -32°; O1-C2-C13-Br14 -63°	0.00
2	H17-O1-C2-C3 75°; O1-C2-C3-C4 -174°; O1-C2-C13-Br14 69°	0.31
3	H17-O1-C2-C3 -51°; O1-C2-C3-C4 -47°; O1-C2-C13-Br14 -176°	3.20
4	H17-O1-C2-C3 84°; O1-C2-C3-C4 -21°; O1-C2-C13-Br14 65°	5.04

O[C@H](c1ccc2nonc2c1)c1cccc2cncnc12

conformer	shape	ΔE (kJ/mol)
1	H22-O1-C2-C3 71°; O1-C2-C3-C4 43°; O1-C2-C12-C13 -132°; hydrogen bond O1-H···N20 2.00 Å	0.00
2	H22-O1-C2-C3 72°; O1-C2-C3-C4 178°; O1-C2-C12-C13 -129°; hydrogen bond O1-H···N20 2.01 Å	1.18
3	H22-O1-C2-C3 85°; O1-C2-C3-C4 -56°; O1-C2-C12-C13 -145°; hydrogen bond O1-H···N20 1.91 Å	4.84
4	H22-O1-C2-C3 84°; O1-C2-C3-C4 -48°; O1-C2-C12-C13 -143°; hydrogen bond O1-H···N20 1.92 Å	4.96

O[C@](c1ccc[nH]1)(C(F)F)[C@@H]1COCS1

conformer	shape	ΔE (kJ/mol)
1	H16-O1-C2-C3 -70°; O1-C2-C3-C4 141°; O1-C2-C8-F9 68°; O1-C2-C11-C12 60°	0.00
2	H16-O1-C2-C3 -77°; O1-C2-C3-C4 162°; O1-C2-C8-F9 -176°; O1-C2-C11-C12 59°	0.16
3	H16-O1-C2-C3 76°; O1-C2-C3-C4 -164°; O1-C2-C8-F9 -68°; O1-C2-C11-C12 -65°	3.55
4	H16-O1-C2-C3 61°; O1-C2-C3-C4 2°; O1-C2-C8-F9 -65°; O1-C2-C11-C12 -70°	4.56
5	H16-O1-C2-C3 54°; O1-C2-C3-C4 6°; O1-C2-C8-F9 180°; O1-C2-C11-C12 -58°	5.25